Relaxed molecules: calculated positions (Å); atoms in the order of the SMILES, hydrogens last

C=C/C=C\C(=C)CC

{"atoms": ["C", "C", "C", "C", "C", "C", "C", "C", "H", "H", "H", "H", "H", "H", "H", "H", "H", "H", "H", "H"],
 "positions": [[1.364, -3.2, -0.068], [0.708, -2.035, -0.01], [0.677, -1.094, -1.116], [-0.019, 0.057, -1.169], [-0.955, 0.582, -0.162], [-1.902, -0.175, 0.405], [-0.802, 2.043, 0.167], [0.528, 2.344, 0.853], [1.391, -3.873, 0.776], [1.886, -3.504, -0.966], [0.188, -1.757, 0.898], [1.312, -1.339, -1.961], [0.138, 0.696, -2.033], [-2.029, -1.214, 0.135], [-2.586, 0.244, 1.13], [-0.868, 2.62, -0.761], [-1.632, 2.359, 0.8], [0.633, 3.41, 1.053], [0.599, 1.809, 1.8], [1.365, 2.031, 0.23]]}

Bonds of each atom but hydrogen, with their lengths:
C1: C2 1.338, H9 1.080, H10 1.082
C2: C1 1.338, C3 1.452, H11 1.083
C3: C2 1.452, C4 1.346, H12 1.085
C4: C3 1.346, C5 1.472, H13 1.086
C5: C4 1.472, C6 1.338, C7 1.505
C6: C5 1.338, H14 1.081, H15 1.081
C7: C5 1.505, C8 1.526, H16 1.095, H17 1.091
C8: C7 1.526, H18 1.090, H19 1.090, H20 1.089

Double bonds: C1=C2, C3=C4, C5=C6

Br[C@H]1CCC=C[C@H]1[C@@H]1CO1

{"atoms": ["Br", "C", "C", "C", "C", "C", "C", "C", "C", "O", "H", "H", "H", "H", "H", "H", "H", "H", "H", "H", "H"],
 "positions": [[0.403, 2.377, 0.897], [0.982, 0.767, -0.072], [1.876, -0.06, 0.832], [1.137, -0.56, 2.069], [-0.244, -1.048, 1.744], [-0.846, -0.825, 0.575], [-0.204, -0.06, -0.552], [-1.217, 0.741, -1.323], [-1.837, 0.195, -2.528], [-0.796, 1.175, -2.616], [1.524, 1.17, -0.922], [2.759, 0.51, 1.115], [2.212, -0.916, 0.239], [1.065, 0.239, 2.811], [1.709, -1.363, 2.538], [-0.773, -1.594, 2.515], [-1.844, -1.207, 0.401], [0.222, -0.774, -1.27], [-1.76, 1.49, -0.759], [-1.555, -0.797, -2.862], [-2.815, 0.542, -2.832]]}

Bonds of each atom but hydrogen, with their lengths:
Br1: C2 1.966
C2: Br1 1.966, C3 1.517, C7 1.523, H11 1.086
C3: C2 1.517, C4 1.525, H12 1.088, H13 1.094
C4: C3 1.525, C5 1.500, H14 1.093, H15 1.092
C5: C4 1.500, C6 1.334, H16 1.083
C6: C5 1.334, C7 1.506, H17 1.083
C7: C2 1.523, C6 1.506, C8 1.504, H18 1.099
C8: C7 1.504, C9 1.461, O10 1.427, H19 1.083
C9: C8 1.461, O10 1.432, H20 1.084, H21 1.081
O10: C8 1.427, C9 1.432

Double bond: C5=C6

C#CCCc1cccc(OC(F)(F)F)c1

{"atoms": ["C", "C", "C", "C", "C", "C", "C", "C", "C", "O", "C", "F", "F", "F", "C", "H", "H", "H", "H", "H", "H", "H", "H", "H"],
 "positions": [[1.606, 1.863, -2.55], [0.409, 1.768, -2.454], [-1.039, 1.652, -2.295], [-1.459, 1.5, -0.823], [-0.954, 0.224, -0.211], [-1.693, -0.955, -0.317], [-1.212, -2.149, 0.205], [0.021, -2.188, 0.846], [0.742, -1.012, 0.951], [2.014, -1.047, 1.539], [2.058, -0.805, 2.861], [1.585, 0.402, 3.179], [3.32, -0.873, 3.242], [1.356, -1.694, 3.568], [0.282, 0.186, 0.431], [2.66, 1.943, -2.645], [-1.394, 0.791, -2.864], [-1.517, 2.536, -2.717], [-1.09, 2.356, -0.261], [-2.549, 1.518, -0.776], [-2.655, -0.935, -0.811], [-1.798, -3.053, 0.115], [0.419, -3.103, 1.259], [0.888, 1.076, 0.523]]}

Bonds of each atom but hydrogen, with their lengths:
C1: C2 1.205, H16 1.061
C2: C1 1.205, C3 1.461
C3: C2 1.461, C4 1.538, H17 1.091, H18 1.090
C4: C3 1.538, C5 1.503, H19 1.088, H20 1.091
C5: C4 1.503, C6 1.395, C15 1.393
C6: C5 1.395, C7 1.389, H21 1.082
C7: C6 1.389, C8 1.390, H22 1.081
C8: C7 1.390, C9 1.383, H23 1.080
C9: C8 1.383, O10 1.402, C15 1.385
O10: C9 1.402, C11 1.345
C11: O10 1.345, F12 1.335, F13 1.320, F14 1.335
F12: C11 1.335
F13: C11 1.320
F14: C11 1.335
C15: C5 1.393, C9 1.385, H24 1.081

Triple bond: C1#C2
Aromatic bonds: C5:C6, C5:C15, C6:C7, C7:C8, C8:C9, C9:C15

O/C=C\Br

{"atoms": ["O", "C", "C", "Br", "H", "H", "H"],
 "positions": [[0.769, 0.925, 0.944], [0.19, 0.62, -0.232], [-0.433, -0.517, -0.537], [-0.572, -1.9, 0.735], [0.657, 0.173, 1.541], [0.27, 1.413, -0.959], [-0.88, -0.713, -1.494]]}

Bonds of each atom but hydrogen, with their lengths:
O1: C2 1.346, H5 0.967
C2: O1 1.346, C3 1.332, H6 1.079
C3: C2 1.332, Br4 1.884, H7 1.074
Br4: C3 1.884

Double bond: C2=C3